# Computed proton affinities (gas phase, 298.15 K, ±0.5 kcal/mol)

## CN(C)CC(=O)NCC(C)(C)C

ion formed: atom, proton affinity (kcal/mol)
- C[NH+](C)CC(=O)NCC(C)(C)C: N, 232.3
- CN(C)CC(=[OH+])NCC(C)(C)C: O, 224.8

## CN(C)CC(=O)NCC(F)(F)F

- C[NH+](C)CC(=O)NCC(F)(F)F: N, 225.7
- CN(C)CC(=[OH+])NCC(F)(F)F: O, 209.4

## CN(C)CC(=O)NCC(N)=O

- C[NH+](C)CC(=O)NCC(N)=O: N, 231.9
- CN(C)CC(=[OH+])NCC(N)=O: O, 223.8

## CN(C)CC(=O)NCC1CC1

- C[NH+](C)CC(=O)NCC1CC1: N, 232.5
- CN(C)CC(=[OH+])NCC1CC1: O, 225.0